Length of the C=O bond by substituent (calculated, gas phase)

substituent	molecule	length of the C=O bond (Å)
acetoxy	CC(=O)ONC(=O)NCC#N	1.210
cyanomethyl	N#CCNC(=O)NCC#N	1.212
H	N#CCNC(N)=O	1.212
methoxycarbonyl	COC(=O)NC(=O)NCC#N	1.212
methyl	CNC(=O)NCC#N	1.214
4-fluorophenyl	N#CCNC(=O)Nc1ccc(F)cc1	1.215
allyl	C=CCNC(=O)NCC#N	1.215
isopropyl	CC(C)NC(=O)NCC#N	1.216
aminomethyl	N#CCNC(=O)NCN	1.216
carboxymethyl	N#CCNC(=O)NCC(=O)O	1.216

substituent	molecule	length of the C=O bond (Å)
nitro	COOCC(=O)C[N+](=O)[O-]	1.205
formyl	COOCC(=O)CC=O	1.208
H	COOCC(C)=O	1.210
ethyl	CCCC(=O)COOC	1.211
acetamido	COOCC(=O)CNC(C)=O	1.211
hydroxy	COOCC(=O)CO	1.211
aminomethyl	COOCC(=O)CCN	1.212

substituent	molecule	length of the C=O bond (Å)
nitro	CN(CC(=O)O)C(=O)C[N+](=O)[O-]	1.212
acetoxy	CC(=O)OCC(=O)N(C)CC(=O)O	1.215
methoxycarbonyl	COC(=O)CC(=O)N(C)CC(=O)O	1.216
bromo	CN(CC(=O)O)C(=O)CBr	1.219
propargyl	C#CCCC(=O)N(C)CC(=O)O	1.220
acetyl	CC(=O)CC(=O)N(C)CC(=O)O	1.221
methylthio	CSCC(=O)N(C)CC(=O)O	1.222
acetamido	CC(=O)NCC(=O)N(C)CC(=O)O	1.222
aminomethyl	CN(CC(=O)O)C(=O)CCN	1.223
hydroxy	CN(CC(=O)O)C(=O)CO	1.223
methylsulfonyl	CN(CC(=O)O)C(=O)CS(C)(=O)=O	1.223
tert-butyl	CN(CC(=O)O)C(=O)CC(C)(C)C	1.223
carbamoyl	CN(CC(=O)O)C(=O)CC(N)=O	1.225
hydroxymethyl	CN(CC(=O)O)C(=O)CCO	1.226
2-hydroxyethyl	CN(CC(=O)O)C(=O)CCCO	1.226
fluoro	CN(CC(=O)O)C(=O)CF	1.234
ethyl	CCCC(=O)N(C)CC(=O)O	1.234
vinyl	C=CCC(=O)N(C)CC(=O)O	1.235
phenyl	CN(CC(=O)O)C(=O)Cc1ccccc1	1.237
benzyl	CN(CC(=O)O)C(=O)CCc1ccccc1	1.239